**Conformers (computed, gas phase, atoms numbered as in the SMILES, hydrogens last, ±0.1 kcal/mol)**

**O=C(O)N(C(F)F)C1CCC1**

| conformer | shape | energy above the lowest (kcal/mol) |
| --- | --- | --- |
| 1 | O1-C2-O3-H12 0°; O1-C2-N4-C5 179°; C2-N4-C5-F6 122°; C2-N4-C8-C9 -54° | 0.00 |
| 2 | O1-C2-O3-H12 0°; O1-C2-N4-C5 -1°; C2-N4-C5-F6 124°; C2-N4-C8-C9 -56° | 0.35 |
| 3 | O1-C2-O3-H12 1°; O1-C2-N4-C5 -176°; C2-N4-C5-F6 -122°; C2-N4-C8-C9 165° | 0.87 |
| 4 | O1-C2-O3-H12 0°; O1-C2-N4-C5 -180°; C2-N4-C5-F6 60°; C2-N4-C8-C9 -125° | 3.66 |

**O=C(O)N(C1CC1)[C@H]1CO1**

| conformer | shape | energy above the lowest (kcal/mol) |
| --- | --- | --- |
| 1 | O1-C2-O3-H11 1°; O1-C2-N4-C5 1°; C2-N4-C5-C6 127°; C2-N4-C8-C9 165° | 0.00 |
| 2 | O1-C2-O3-H11 0°; O1-C2-N4-C5 -169°; C2-N4-C5-C6 -79°; C2-N4-C8-C9 50° | 0.04 |
| 3 | O1-C2-O3-H11 1°; O1-C2-N4-C5 -180°; C2-N4-C5-C6 133°; C2-N4-C8-C9 43° | 0.59 |
| 4 | O1-C2-O3-H11 1°; O1-C2-N4-C5 2°; C2-N4-C5-C6 129°; C2-N4-C8-C9 51° | 1.09 |
| 5 | O1-C2-O3-H11 -176°; O1-C2-N4-C5 -163°; C2-N4-C5-C6 -78°; C2-N4-C8-C9 59° | 3.32 |